Bond dissociation enthalpy by substituent (computed, gas phase, 298.15 K, ±0.5 kcal/mol)

substituent	molecule	product	bond dissociation enthalpy (kcal/mol)
vinyl	C=CCNC(=O)NCCc1ccccc1	[CH2]C=C + [NH]C(=O)NCCc1ccccc1	76.0
ethynyl	C#CCNC(=O)NCCc1ccccc1	C#C[CH2] + [NH]C(=O)NCCc1ccccc1	77.5
formyl	O=CCNC(=O)NCCc1ccccc1	[CH2]C=O + [NH]C(=O)NCCc1ccccc1	84.1
methylthio	CSCNC(=O)NCCc1ccccc1	[CH2]SC + [NH]C(=O)NCCc1ccccc1	84.4
mercapto	O=C(NCS)NCCc1ccccc1	[NH]C(=O)NCCc1ccccc1 + [CH2]S	85.3
acetyl	CC(=O)CNC(=O)NCCc1ccccc1	[CH2]C(C)=O + [NH]C(=O)NCCc1ccccc1	86.9
carboxy	O=C(O)CNC(=O)NCCc1ccccc1	[CH2]C(=O)O + [NH]C(=O)NCCc1ccccc1	87.7
cyclopropyl	O=C(NCCc1ccccc1)NCC1CC1	[NH]C(=O)NCCc1ccccc1 + [CH2]C1CC1	87.9
dimethylamino	CN(C)CNC(=O)NCCc1ccccc1	[CH2]N(C)C + [NH]C(=O)NCCc1ccccc1	88.0
H	CNC(=O)NCCc1ccccc1	[CH3] + [NH]C(=O)NCCc1ccccc1	89.4
acetamido	CC(=O)NCNC(=O)NCCc1ccccc1	[CH2]NC(C)=O + [NH]C(=O)NCCc1ccccc1	90.1
carbamoyl	NC(=O)CNC(=O)NCCc1ccccc1	[CH2]C(N)=O + [NH]C(=O)NCCc1ccccc1	90.8
ethyl	CCCNC(=O)NCCc1ccccc1	[CH2]CC + [NH]C(=O)NCCc1ccccc1	91.1
chloro	O=C(NCCl)NCCc1ccccc1	[NH]C(=O)NCCc1ccccc1 + [CH2]Cl	91.4
aminomethyl	NCCNC(=O)NCCc1ccccc1	[CH2]CN + [NH]C(=O)NCCc1ccccc1	91.8
bromo	O=C(NCBr)NCCc1ccccc1	[NH]C(=O)NCCc1ccccc1 + [CH2]Br	92.2
tert-butyl	CC(C)(C)CNC(=O)NCCc1ccccc1	[CH2]C(C)(C)C + [NH]C(=O)NCCc1ccccc1	92.3
acetoxy	CC(=O)OCNC(=O)NCCc1ccccc1	[CH2]OC(C)=O + [NH]C(=O)NCCc1ccccc1	95.3
methylsulfonyl	CS(=O)(=O)CNC(=O)NCCc1ccccc1	[CH2]S(C)(=O)=O + [NH]C(=O)NCCc1ccccc1	95.9
fluoro	O=C(NCF)NCCc1ccccc1	[NH]C(=O)NCCc1ccccc1 + [CH2]F	97.0

substituent	molecule	product	bond dissociation enthalpy (kcal/mol)
bromo	FC(F)(F)CCCBr	FC(F)(F)C[CH]CBr + [H]	97.4
methylthio	CSCCCC(F)(F)F	CSC[CH]CC(F)(F)F + [H]	98.6
2-oxopropyl	CC(=O)CCCCC(F)(F)F	CC(=O)CC[CH]CC(F)(F)F + [H]	98.8
chloro	FC(F)(F)CCCCl	FC(F)(F)C[CH]CCl + [H]	99.3
4-methoxyphenyl	COc1ccc(CCCC(F)(F)F)cc1	COc1ccc(C[CH]CC(F)(F)F)cc1 + [H]	99.4
hydroxymethyl	OCCCCC(F)(F)F	OCC[CH]CC(F)(F)F + [H]	99.4
H	CCCC(F)(F)F	C[CH]CC(F)(F)F + [H]	99.5
allyl	C=CCCCCC(F)(F)F	C=CCC[CH]CC(F)(F)F + [H]	99.6
cyclopropyl	FC(F)(F)CCCC1CC1	FC(F)(F)C[CH]CC1CC1 + [H]	99.7
acetamido	CC(=O)NCCCC(F)(F)F	CC(=O)NC[CH]CC(F)(F)F + [H]	99.7
methyl	CCCCC(F)(F)F	CC[CH]CC(F)(F)F + [H]	99.9
formyl	O=CCCCC(F)(F)F	O=CC[CH]CC(F)(F)F + [H]	100.0
acetyl	CC(=O)CCCC(F)(F)F	CC(=O)C[CH]CC(F)(F)F + [H]	100.1
carboxy	O=C(O)CCCC(F)(F)F	O=C(O)C[CH]CC(F)(F)F + [H]	100.4
carbamoyl	NC(=O)CCCC(F)(F)F	NC(=O)C[CH]CC(F)(F)F + [H]	100.5
hydroxy	OCCCC(F)(F)F	OC[CH]CC(F)(F)F + [H]	100.6
cyano	N#CCCCC(F)(F)F	N#CC[CH]CC(F)(F)F + [H]	100.7
methoxy	COCCCC(F)(F)F	COC[CH]CC(F)(F)F + [H]	100.8
fluoro	FCCCC(F)(F)F	FC[CH]CC(F)(F)F + [H]	101.0
acetoxy	CC(=O)OCCCC(F)(F)F	CC(=O)OC[CH]CC(F)(F)F + [H]	101.1

substituent	molecule	product	bond dissociation enthalpy (kcal/mol)
dimethylamino	CN(C)c1nccc([N+](=O)[O-])n1	CN(C)c1n[c]cc([N+](=O)[O-])n1 + [H]	106.9
phenyl	O=[N+]([O-])c1ccnc(-c2ccccc2)n1	O=[N+]([O-])c1c[c]nc(-c2ccccc2)n1 + [H]	107.5
cyclopropyl	O=[N+]([O-])c1ccnc(C2CC2)n1	O=[N+]([O-])c1c[c]nc(C2CC2)n1 + [H]	107.7
isopropyl	CC(C)c1nccc([N+](=O)[O-])n1	CC(C)c1n[c]cc([N+](=O)[O-])n1 + [H]	107.7
methoxy	COc1nccc([N+](=O)[O-])n1	COc1n[c]cc([N+](=O)[O-])n1 + [H]	107.9
benzyl	O=[N+]([O-])c1ccnc(Cc2ccccc2)n1	O=[N+]([O-])c1c[c]nc(Cc2ccccc2)n1 + [H]	107.9
methylthio	CSc1nccc([N+](=O)[O-])n1	CSc1n[c]cc([N+](=O)[O-])n1 + [H]	107.9
acetyl	CC(=O)c1nccc([N+](=O)[O-])n1	CC(=O)c1n[c]cc([N+](=O)[O-])n1 + [H]	108.0
acetamido	CC(=O)Nc1nccc([N+](=O)[O-])n1	CC(=O)Nc1n[c]cc([N+](=O)[O-])n1 + [H]	108.3
methoxycarbonyl	COC(=O)c1nccc([N+](=O)[O-])n1	COC(=O)c1n[c]cc([N+](=O)[O-])n1 + [H]	108.3
hydroxymethyl	O=[N+]([O-])c1ccnc(CO)n1	O=[N+]([O-])c1c[c]nc(CO)n1 + [H]	108.3
H	O=[N+]([O-])c1ccncn1	O=[N+]([O-])c1c[c]ncn1 + [H]	108.4
ethynyl	C#Cc1nccc([N+](=O)[O-])n1	C#Cc1n[c]cc([N+](=O)[O-])n1 + [H]	108.4
mercapto	O=[N+]([O-])c1ccnc(S)n1	O=[N+]([O-])c1c[c]nc(S)n1 + [H]	108.4
hydroxy	O=[N+]([O-])c1ccnc(O)n1	O=[N+]([O-])c1c[c]nc(O)n1 + [H]	108.4
bromo	O=[N+]([O-])c1ccnc(Br)n1	O=[N+]([O-])c1c[c]nc(Br)n1 + [H]	109.0
chloro	O=[N+]([O-])c1ccnc(Cl)n1	O=[N+]([O-])c1c[c]nc(Cl)n1 + [H]	109.0
acetoxy	CC(=O)Oc1nccc([N+](=O)[O-])n1	CC(=O)Oc1n[c]cc([N+](=O)[O-])n1 + [H]	109.1
trifluoromethyl	O=[N+]([O-])c1ccnc(C(F)(F)F)n1	O=[N+]([O-])c1c[c]nc(C(F)(F)F)n1 + [H]	109.4
nitro	O=[N+]([O-])c1ccnc([N+](=O)[O-])n1	O=[N+]([O-])c1c[c]nc([N+](=O)[O-])n1 + [H]	110.0